Calculated forces (eV/Å, ±0.009) and positions (Å), distorted molecules. Atoms in the order of the SMILES, hydrogens last

C=CC[C@H]1C[C@H]1/C=C\C(C)C

Energy above the relaxed shape: 1.801 eV

atom Fx Fy Fz x y z
C1 2.634 -0.394 1.785 3.676 -1.368 -0.295
C2 -0.849 -0.373 0.098 2.380 -1.282 -0.336
C3 4.060 2.603 -2.958 1.544 -1.654 -1.501
C4 -0.541 1.217 1.139 0.915 -0.397 -2.058
C5 -0.580 2.795 0.320 -0.368 -0.530 -2.750
C6 0.942 -2.766 -1.265 -0.397 0.131 -1.307
C7 3.352 -0.053 -8.200 -0.976 -0.691 -0.149
C8 -3.309 4.594 7.307 -1.342 -0.207 0.916
C9 -0.905 -1.539 1.225 -1.331 1.278 1.351
C10 -0.383 -5.523 -0.733 -2.749 1.904 1.561
C11 0.084 -0.820 1.884 -0.563 1.373 2.646
H12 -0.959 0.441 -0.821 4.295 -1.259 0.634
H13 0.348 -0.373 -1.112 4.267 -1.735 -1.087
H14 -0.821 0.236 0.734 1.907 -0.917 0.537
H15 -1.549 0.088 1.756 2.296 -1.980 -2.365
H16 -1.841 -1.903 0.440 0.878 -2.400 -1.300
H17 -0.815 -1.402 0.232 1.610 0.455 -2.336
H18 0.222 -0.526 0.528 -0.620 0.156 -3.578
H19 -0.474 -1.401 -0.127 -0.823 -1.467 -2.813
H20 -0.176 0.724 0.199 -0.496 1.184 -1.328
H21 -0.169 -1.991 -0.295 -1.065 -1.698 -0.357
H22 -0.030 -0.388 0.418 -1.830 -0.824 1.647
H23 0.663 0.912 -1.323 -0.793 1.845 0.659
H24 1.148 1.976 -1.234 -3.346 1.172 2.287
H25 0.016 2.759 1.335 -2.663 2.872 1.845
H26 -0.196 0.089 0.103 -3.261 1.858 0.598
H27 0.306 0.438 -0.103 -0.558 2.388 3.019
H28 0.267 0.265 -1.135 -1.047 0.816 3.509
H29 -0.444 0.320 -0.198 0.470 0.982 2.600

C=C(C)C(=N)CSC

Energy above the relaxed shape: 0.523 eV

atom Fx Fy Fz x y z
C1 0.001 -0.001 -0.008 0.934 1.537 1.489
C2 -0.003 0.043 0.033 0.827 1.257 0.183
C3 -0.017 -0.007 -0.018 1.064 2.298 -0.869
C4 0.160 -0.089 0.123 0.488 -0.104 -0.296
N5 -0.047 -0.004 0.028 0.490 -0.315 -1.555
C6 2.830 -0.840 1.597 0.170 -1.164 0.751
S7 0.140 -0.020 0.051 -0.490 -2.706 0.107
C8 0.009 0.025 0.026 -2.153 -2.148 -0.309
H9 -0.008 -0.010 -0.008 1.195 2.533 1.817
H10 0.005 0.009 -0.001 0.778 0.794 2.258
H11 0.005 0.000 0.008 0.192 2.396 -1.514
H12 0.006 0.005 0.003 1.282 3.258 -0.408
H13 0.008 -0.006 -0.003 1.892 2.009 -1.513
H14 0.018 -0.018 -0.005 0.255 -1.295 -1.731
H15 -3.259 0.941 -1.917 1.264 -1.475 1.400
H16 0.163 -0.046 0.106 -0.532 -0.766 1.484
H17 0.007 -0.009 0.006 -2.686 -3.007 -0.708
H18 -0.011 0.023 -0.012 -2.125 -1.364 -1.062
H19 -0.009 0.003 -0.007 -2.665 -1.792 0.582

CC(=O)OCC[C@H](Br)[S@](C)=O

Energy above the relaxed shape: 10.602 eV

atom Fx Fy Fz x y z
C1 22.727 -16.004 26.960 1.869 1.007 2.642
C2 -28.229 13.929 -26.508 1.291 1.497 1.864
O3 4.724 -0.357 -0.961 0.047 1.948 2.014
O4 -1.237 0.676 -0.473 1.710 1.228 0.519
C5 -7.467 0.948 9.663 0.740 1.463 -0.593
C6 2.166 4.858 2.651 -0.519 0.297 -0.732
C7 -6.063 -1.288 -4.151 0.169 -0.928 -0.999
Br8 0.477 0.054 -1.297 0.646 -1.173 -2.809
S9 5.455 -2.934 -2.845 -1.161 -2.284 -0.610
C10 -1.487 6.284 0.126 -2.439 -1.928 -1.676
O11 -2.043 1.032 3.222 -1.264 -2.033 0.790
H12 2.138 -0.745 0.932 2.774 1.453 2.208
H13 -0.846 0.668 -0.185 1.878 1.338 3.680
H14 -0.700 1.663 -1.809 2.122 -0.106 2.919
H15 1.387 -1.954 -0.299 0.170 2.478 -0.407
H16 5.140 -0.022 -7.673 1.234 1.463 -1.368
H17 0.798 -1.681 1.792 -1.148 0.817 -1.576
H18 0.166 0.646 -2.617 -0.926 0.190 0.387
H19 3.964 -1.223 3.382 0.906 -1.348 -0.523
H20 0.094 -1.764 -0.574 -2.796 -0.864 -1.289
H21 0.640 -1.069 0.607 -2.311 -1.664 -2.744
H22 -1.802 -1.716 0.059 -3.209 -2.561 -1.430